Distorted molecules, calculated forces (hartree/bohr, ±0.00018) and positions (bohr). Atoms in the order of the SMILES, hydrogens last

**C=C[C@@H]1CC[C@@H](N(C)C)C1=O**

Energy above the relaxed shape: 0.3182 hartree

26
forces, positions
C -0.1201 -0.0311 0.0491 4.931 2.747 -4.732
C 0.1746 0.0356 -0.0822 3.593 0.537 -3.680
C -0.0954 0.0363 0.0181 1.237 0.321 -2.647
C 0.1250 0.0474 -0.0214 -0.619 2.756 -2.308
C 0.2636 -0.2951 -0.1362 -2.435 2.104 -0.503
C 0.0329 0.0163 -0.1616 -0.840 0.560 1.639
N -0.0874 -0.1292 0.1651 -2.103 -1.024 2.943
C -0.0942 0.1045 0.0035 -3.165 -3.383 2.051
C 0.0580 -0.0160 -0.0458 -1.070 -1.677 5.551
C 0.0122 -0.0013 0.0232 1.125 -0.802 -0.082
O -0.0016 -0.0032 -0.0108 2.495 -2.418 0.792
H 0.0158 0.0098 -0.0087 6.677 2.337 -5.603
H 0.0505 -0.0563 -0.0019 3.629 4.725 -4.777
H -0.0355 0.0545 0.0113 4.823 -1.446 -3.921
H -0.0174 -0.0259 -0.0060 0.201 -0.699 -4.036
H 0.0028 0.0046 -0.0161 -1.406 3.423 -4.041
H -0.0499 -0.0455 -0.0232 0.926 4.490 -1.476
H -0.1922 0.3857 0.2740 -2.941 3.211 0.346
H -0.1144 -0.1061 -0.0524 -3.584 0.859 -0.964
H 0.0401 0.0615 0.0439 0.299 1.530 2.778
H 0.0869 -0.0867 -0.0396 -2.197 -4.810 1.498
H -0.0015 0.0033 0.0285 -4.586 -4.191 3.240
H -0.0015 -0.0025 -0.0256 -4.477 -2.811 0.612
H -0.0424 -0.0048 0.0042 0.938 -2.603 5.260
H -0.0071 -0.0012 -0.0110 -2.233 -2.707 6.885
H -0.0020 0.0455 0.0216 -0.306 -0.085 6.391

**NC(=O)c1ccc(-c2ccc(F)cc2)cc1**

Energy above the relaxed shape: 0.3594 hartree

26
forces, positions
N 0.0571 0.0547 0.0000 -6.062 -6.605 -2.630
C -0.0841 -0.1031 -0.0954 -5.349 -5.437 -0.212
O -0.0029 0.0060 0.0498 -6.494 -6.309 1.522
C 0.0311 0.0585 0.0978 -3.537 -3.571 -0.346
C 0.1922 0.0657 -0.1879 -3.605 -2.129 1.994
C -0.2736 -0.0560 0.2789 -1.451 0.015 1.988
C 0.2255 0.0298 -0.2749 0.236 0.236 0.548
C -0.4898 0.1116 0.1864 2.408 2.277 0.299
C 0.3085 -0.0516 -0.0691 1.455 4.694 1.570
C -0.1553 0.0188 0.0476 3.496 6.455 1.626
C 0.0322 -0.0590 -0.0295 5.868 5.942 1.004
F 0.0330 0.0205 0.0004 7.449 7.809 1.283
C -0.0845 0.0199 0.0271 6.552 3.613 -0.012
C 0.4691 -0.0216 -0.1030 4.370 1.665 -0.216
C -0.0229 -0.0651 -0.0140 0.179 -1.247 -1.847
C 0.0317 0.0327 -0.0585 -1.572 -3.365 -2.050
H 0.0037 0.0027 0.0063 -5.530 -5.789 -4.272
H -0.0293 -0.0232 0.0167 -7.409 -7.799 -2.972
H -0.1110 -0.0170 0.1114 -4.899 -2.410 3.153
H 0.0081 -0.0200 -0.0508 -1.594 1.131 3.974
H -0.2120 0.0367 0.0191 -0.230 4.885 1.608
H 0.0236 -0.0047 -0.0072 2.775 8.280 2.362
H 0.0481 -0.0235 -0.0188 8.412 3.610 -0.512
H 0.0076 -0.0543 -0.0168 5.046 0.086 -1.065
H -0.0140 0.0085 0.0409 1.451 -1.122 -3.611
H 0.0078 0.0333 0.0436 -1.648 -4.676 -3.878